Computed deprotonation enthalpies (gas phase, 298.15 K, machine-learned potential, ±2 kJ/mol)

[N-]=[N+]=NC(=O)Cc1ccccc1:

ion formed                     atom  deprotonation enthalpy (kJ/mol)
[N-]=[N+]=NC(=O)[CH-]c1ccccc1  C     1422.7

N#CCc1ccc(C(F)F)o1:

ion formed              atom  deprotonation enthalpy (kJ/mol)
N#C[CH-]c1ccc(C(F)F)o1  C     1436.3